Computed conformers (isolated molecules, atoms numbered as in the SMILES, hydrogens last, from a machine-learned potential, ±0.1 kcal/mol)

**CS(=O)(=O)CSCc1ccco1**

| conformer | shape | energy above the lowest (kcal/mol) |
| --- | --- | --- |
| 1 | C1-S2-C5-S6 60°; S2-C5-S6-C7 74°; C5-S6-C7-C8 53°; S6-C7-C8-C9 -103° | 0.00 |
| 2 | C1-S2-C5-S6 61°; S2-C5-S6-C7 78°; C5-S6-C7-C8 75°; S6-C7-C8-C9 105° | 1.71 |
| 3 | C1-S2-C5-S6 48°; S2-C5-S6-C7 65°; C5-S6-C7-C8 -113°; S6-C7-C8-C9 104° | 2.68 |
| 4 | C1-S2-C5-S6 -60°; S2-C5-S6-C7 123°; C5-S6-C7-C8 -61°; S6-C7-C8-C9 108° | 2.69 |

**NC(N)C[C@H](CO)[C@H](OC(F)(F)F)C(=O)Nc1nccnn1**

| conformer | shape | energy above the lowest (kcal/mol) |
| --- | --- | --- |
| 1 | H23-N1-C2-N3 -177°; N1-C2-N3-H26 71°; N1-C2-C4-C5 83°; C2-C4-C5-C6 -66°; C4-C5-C6-O7 69°; hydrogen bond O7-H···N1 1.84 Å | 0.00 |
| 2 | H23-N1-C2-N3 58°; N1-C2-N3-H26 -168°; N1-C2-C4-C5 80°; C2-C4-C5-C6 -35°; C4-C5-C6-O7 -66°; hydrogen bond O7-H···N1 1.99 Å; hydrogen bond N16-H···O7 2.21 Å | 0.91 |
| 3 | H23-N1-C2-N3 174°; N1-C2-N3-H26 -44°; N1-C2-C4-C5 173°; C2-C4-C5-C6 -162°; C4-C5-C6-O7 -62°; hydrogen bond N3-H···O15 2.28 Å | 0.99 |
| 4 | H23-N1-C2-N3 172°; N1-C2-N3-H26 58°; N1-C2-C4-C5 -60°; C2-C4-C5-C6 42°; C4-C5-C6-O7 -70°; hydrogen bond O7-H···N1 1.88 Å; hydrogen bond N16-H···O7 1.97 Å | 1.27 |
| 5 | H23-N1-C2-N3 167°; N1-C2-N3-H26 -42°; N1-C2-C4-C5 -176°; C2-C4-C5-C6 -49°; C4-C5-C6-O7 85°; hydrogen bond O7-H···N3 1.93 Å | 2.28 |

**O[C@H]1CCC[C@@H](C(F)(F)F)C1**

| conformer | shape | energy above the lowest (kcal/mol) |
| --- | --- | --- |
| 1 | H12-O1-C2-C3 180°; C5-C6-C7-F8 -58°; O1 on C2 equatorial; C7 on C6 equatorial | 0.00 |
| 2 | H12-O1-C2-C3 56°; C5-C6-C7-F8 -58°; O1 on C2 equatorial; C7 on C6 equatorial | 0.07 |
| 3 | H12-O1-C2-C3 -68°; C5-C6-C7-F8 58°; O1 on C2 axial; C7 on C6 axial | 3.68 |
| 4 | H12-O1-C2-C3 -174°; C5-C6-C7-F8 173°; O1 on C2 axial; C7 on C6 axial | 4.48 |
| 5 | H12-O1-C2-C3 60°; C5-C6-C7-F8 179° | 5.81 |

**N[C@H]1CC[C@H](C(F)F)NC[C@H]1O[C@@H]1C[C@@H]2CCO[C@@H]2N1**

| conformer | shape | energy above the lowest (kcal/mol) |
| --- | --- | --- |
| 1 | H21-N1-C2-C3 -64°; C4-C5-C6-F7 177°; C10-C11-O12-C13 -110°; C11-O12-C13-C14 174° | 0.00 |
| 2 | H21-N1-C2-C3 -177°; C4-C5-C6-F7 62°; C10-C11-O12-C13 -121°; C11-O12-C13-C14 -76° | 0.93 |
| 3 | H21-N1-C2-C3 178°; C4-C5-C6-F7 53°; C10-C11-O12-C13 -120°; C11-O12-C13-C14 63° | 1.04 |
| 4 | H21-N1-C2-C3 60°; C4-C5-C6-F7 -64°; C10-C11-O12-C13 -88°; C11-O12-C13-C14 -97° | 1.80 |
| 5 | H21-N1-C2-C3 180°; C4-C5-C6-F7 -73°; C10-C11-O12-C13 -64°; C11-O12-C13-C14 -144° | 3.08 |

**N[C@H]1CC[C@H](C(F)F)NC[C@@H]1O[C@@H]1C[C@@H]2CCO[C@H]2N1**

| conformer | shape | energy above the lowest (kcal/mol) |
| --- | --- | --- |
| 1 | H21-N1-C2-C3 -48°; C4-C5-C6-F7 59°; C10-C11-O12-C13 113°; C11-O12-C13-C14 -161°; hydrogen bond N20-H···N1 2.14 Å | 0.00 |
| 2 | H21-N1-C2-C3 -56°; C4-C5-C6-F7 179°; C10-C11-O12-C13 86°; C11-O12-C13-C14 -163° | 1.50 |
| 3 | H21-N1-C2-C3 47°; C4-C5-C6-F7 59°; C10-C11-O12-C13 159°; C11-O12-C13-C14 -137°; hydrogen bond N1-H···N20 2.16 Å | 1.76 |
| 4 | H21-N1-C2-C3 61°; C4-C5-C6-F7 177°; C10-C11-O12-C13 103°; C11-O12-C13-C14 -83° | 1.84 |
| 5 | H21-N1-C2-C3 66°; C4-C5-C6-F7 59°; C10-C11-O12-C13 -56°; C11-O12-C13-C14 -143° | 2.86 |

**N[C@H]1CC[C@@H](C(F)F)NC[C@H]1O[C@H]1C[C@H]2CCO[C@@H]2N1**

| conformer | shape | energy above the lowest (kcal/mol) |
| --- | --- | --- |
| 1 | H21-N1-C2-C3 162°; C4-C5-C6-F7 -179°; C10-C11-O12-C13 -159°; C11-O12-C13-C14 156°; hydrogen bond N1-H···N20 2.30 Å | 0.00 |
| 2 | H21-N1-C2-C3 62°; C4-C5-C6-F7 -60°; C10-C11-O12-C13 -86°; C11-O12-C13-C14 174° | 0.13 |
| 3 | H21-N1-C2-C3 -175°; C4-C5-C6-F7 -48°; C10-C11-O12-C13 -89°; C11-O12-C13-C14 173° | 0.90 |
| 4 | H21-N1-C2-C3 163°; C4-C5-C6-F7 64°; C10-C11-O12-C13 -160°; C11-O12-C13-C14 156° | 1.32 |
| 5 | H21-N1-C2-C3 -60°; C4-C5-C6-F7 -48°; C10-C11-O12-C13 -134°; C11-O12-C13-C14 152°; hydrogen bond N1-H···N20 2.11 Å | 1.80 |